Geometry and vibrations (calculated, gas phase, Å, at the energy minimum):

CS(=O)(=O)/C(=C\C=N\O)ONc1nnns1, C5H7N5O4S2:

Vibrational wavenumbers, cm⁻¹: 20, 28, 45, 66, 107, 120, 129, 155, 172, 200, 212, 252, 288, 300, 339, 360, 368, 419, 461, 472, 478, 540, 543, 583, 597, 638, 651, 702, 719, 742, 803, 817, 941, 944, 971, 976, 981, 992, 1020, 1082, 1140, 1180, 1199, 1279, 1282, 1300, 1345, 1353, 1371, 1405, 1445, 1457, 1463, 1516, 1638, 1683, 3060, 3167, 3172, 3179, 3197, 3476, 3829
Zero-point energy: 4.052 eV
Entropy at 298.15 K (vibrations below 60 cm^-1 counted as 60): 539.5 J/(mol K)
Rotational constants (GHz): 0.637, 0.235, 0.186

23
C5H7N5O4S2
C 2.47 0.43 -1.58
S 1.23 1.37 -0.75
O 1.86 2.23 0.21
O 0.36 1.92 -1.74
C 0.30 0.12 0.09
C 0.28 -0.15 1.40
C 1.04 0.49 2.45
N 0.84 0.02 3.63
O 1.61 0.70 4.56
O -0.42 -0.65 -0.80
N -1.65 0.02 -1.14
C -2.58 -0.93 -1.48
N -3.61 -0.66 -2.24
N -4.44 -1.73 -2.32
N -4.08 -2.77 -1.69
S -2.61 -2.53 -0.88
H 1.99 -0.31 -2.20
H 3.12 -0.03 -0.84
H 3.03 1.15 -2.19
H -0.38 -0.95 1.72
H 1.71 1.31 2.27
H 1.38 0.27 5.39
H -1.45 0.68 -1.88

CS(=O)(=O)/C(=C/OB(OC(N)=O)c1nc[nH]n1)c1nc[nH]n1, C8H10BN7O5S:

Vibrational wavenumbers, cm⁻¹: 12, 30, 34, 46, 49, 57, 63, 80, 91, 101, 137, 148, 192, 203, 214, 239, 254, 279, 316, 328, 358, 367, 383, 415, 484, 493, 530, 548, 560, 578, 586, 597, 622, 667, 676, 684, 715, 768, 772, 785, 794, 870, 870, 940, 954, 966, 984, 987, 994, 998, 1002, 1040, 1106, 1113, 1128, 1137, 1159, 1175, 1181, 1248, 1291, 1306, 1322, 1329, 1339, 1352, 1367, 1378, 1411, 1457, 1471, 1472, 1483, 1507, 1508, 1535, 1535, 1630, 1713, 1845, 3060, 3167, 3182, 3212, 3271, 3273, 3627, 3672, 3677, 3760
Zero-point energy: 6.091 eV
Entropy at 298.15 K (vibrations below 60 cm^-1 counted as 60): 640.3 J/(mol K)
Rotational constants (GHz): 0.391, 0.159, 0.120

32
C8H10BN7O5S
C -1.37 3.99 -1.47
S -1.01 3.44 0.17
O -2.07 3.86 1.03
O 0.35 3.81 0.46
C -1.07 1.68 0.04
C 0.10 1.04 0.14
O 0.16 -0.31 0.05
B 1.32 -0.99 0.27
O 2.41 -0.31 0.74
C 3.70 -0.75 0.52
N 4.45 -0.57 1.62
O 4.07 -1.14 -0.55
C 1.33 -2.53 0.07
N 2.24 -3.35 0.68
C 1.89 -4.55 0.26
N 0.83 -4.45 -0.56
N 0.45 -3.17 -0.70
C -2.37 1.03 -0.08
N -2.77 -0.00 0.72
C -3.99 -0.25 0.29
N -4.31 0.59 -0.71
N -3.28 1.42 -0.96
H -2.34 3.59 -1.76
H -0.58 3.67 -2.13
H -1.41 5.08 -1.41
H 1.03 1.58 0.28
H 5.37 -0.97 1.60
H 4.00 -0.44 2.51
H 2.35 -5.48 0.52
H 0.34 -5.18 -1.05
H -4.66 -1.00 0.67
H -5.15 0.66 -1.24